Reaction thermochemistry (calculated, gas phase, 298.15 K, from a machine-learned potential, ±0.6 kcal/mol):

| reaction | type | reaction enthalpy (kcal/mol) |
| --- | --- | --- |
| CCc1nnnn1C + ClCl -> Cn1nnnc1CCCl + Cl | chlorination of a saturated carbon | -28.1 |
| CCc1nnnn1C + ClCl -> CC(Cl)c1nnnn1C + Cl | chlorination of a saturated carbon | -28.1 |
| C=C(C)CSC(C)=O + C -> C=C(C)CSC=O + CC | exchange of groups with methane | 10.1 |
| N#CC[SiH2]C1CO1 + O -> N#CC[SiH2]C(O)CO | opening of the epoxide with water | -22.0 |
| N#CC[SiH2]C1CO1 + C -> C#N + CC[SiH2]C1CO1 | exchange of groups with methane | 12.2 |
| C1CCC2CSCC2C1 + ClCl -> ClC12CCCCC1CSC2 + Cl | chlorination of a saturated carbon | -32.3 |
| C1CCC2CSCC2C1 + OO -> O=S1CC2CCCCC2C1 + O | oxidation of the sulfur atom with hydrogen peroxide | -51.2 |
| FC1COOC1 + ClCl -> FC1COOC1Cl + Cl | chlorination of a saturated carbon | -30.4 |
| FC1COOC1 + ClCl -> FC1(Cl)COOC1 + Cl | chlorination of a saturated carbon | -29.2 |
| NCc1nc(Cl)co1 + C -> CN + Cc1nc(Cl)co1 | exchange of groups with methane | 3.4 |
| NCc1nc(Cl)co1 + ClCl -> NC(Cl)c1nc(Cl)co1 + Cl | chlorination of a saturated carbon | -31.2 |